## Enthalpies of isomers of C6H9NO2S (computed, gas phase, 298.15 K, ±0.5 kcal/mol)

isomer,enthalpy above the lowest of these (kcal/mol)
CC(=O)NCC(=O)/C=C\S,0.0
CS/C=C/C=N\OC(C)=O,41.8